Distorted molecules, computed positions (Å) and forces (eV/Å, ±0.009). Atoms in the order of the SMILES, hydrogens last

# C=COC/C=C/c1ccccc1

Energy above the relaxed shape: 5.62 eV

24
positions, forces
C 1.35 1.73 -4.55 4.15 2.03 3.93
C 0.35 1.07 -4.10 -7.01 -3.79 -5.07
O -0.20 0.62 -2.95 -0.33 1.03 -2.46
C 0.47 1.17 -1.91 4.06 -2.92 2.36
C -0.05 0.53 -0.68 -6.45 6.18 -2.65
C 0.38 -0.14 0.27 7.07 -5.38 4.93
C -0.08 -0.61 1.65 -4.93 5.96 -5.10
C 0.39 -1.63 2.21 9.66 -5.93 0.74
C -0.03 -2.16 3.37 0.73 -3.04 3.89
C -1.20 -1.63 3.86 0.99 -4.58 4.34
C -1.81 -0.69 3.22 -6.51 3.65 3.89
C -1.30 -0.12 2.20 1.54 4.36 -7.51
H 1.62 1.98 -5.52 -0.28 -0.01 -1.52
H 2.11 2.09 -3.77 -0.97 -0.37 -1.26
H -0.49 0.66 -5.09 2.56 1.11 3.12
H 0.61 2.26 -1.96 -0.45 -0.29 0.38
H 1.46 0.62 -1.92 0.18 1.38 -0.29
H -1.10 0.97 -0.54 0.80 -0.81 0.09
H 1.51 -0.62 0.13 -2.58 1.31 0.23
H 1.62 -2.00 1.89 -3.81 0.86 0.48
H 0.58 -2.96 4.02 -1.53 1.92 -1.92
H -1.71 -1.94 4.81 1.06 -0.22 -0.75
H -2.69 -0.23 3.84 1.23 -0.78 -1.84
H -1.79 0.73 1.52 0.81 -1.68 1.99

# CS/C=C(/O)Cc1ccco1

Energy above the relaxed shape: 11.47 eV

21
positions, forces
C 0.07 2.88 -2.39 6.36 -2.39 8.95
S 1.26 1.48 -2.43 -1.27 -1.25 -2.69
C 1.71 1.26 -0.80 2.74 9.91 -4.09
C 1.42 0.36 -0.06 -1.34 -11.40 8.59
O 2.01 0.09 1.35 0.29 3.55 -3.86
C 0.67 -0.90 -0.47 3.77 -2.03 0.85
C -0.23 -1.44 0.44 -17.43 6.99 -20.88
C -1.79 -1.36 0.60 -1.34 2.89 -6.10
C -2.27 -1.67 1.99 5.64 3.07 -10.18
C -1.13 -2.04 2.29 7.23 -2.93 8.85
O 0.00 -1.62 1.46 8.00 -9.14 30.88
H 0.81 3.58 -1.93 -0.73 0.30 -0.33
H -0.12 3.27 -3.20 -2.45 3.16 -8.60
H -0.61 2.83 -1.62 -2.27 -0.72 1.03
H 2.24 2.18 -0.50 0.10 -0.79 0.61
H 1.64 -0.65 1.78 -1.08 -1.21 0.09
H 0.14 -0.91 -1.31 -1.51 0.83 -4.07
H 1.21 -1.95 -0.48 1.01 2.29 -0.81
H -2.42 -0.90 -0.21 0.55 -0.81 0.96
H -3.15 -1.81 2.25 -7.92 -1.23 2.74
H -1.01 -2.54 3.33 1.63 0.90 -1.95

# O=C(O)C/C=C\[C@@H]1C[C@H]1C(F)(F)F

Energy above the relaxed shape: 0.27 eV

22
positions, forces
O -2.07 -0.64 1.38 0.01 0.00 0.02
C -1.34 0.08 2.01 0.01 0.00 -0.01
O -1.14 -0.07 3.33 -0.01 -0.02 0.02
C -0.51 1.20 1.45 -0.83 0.69 -0.35
C -1.10 1.79 0.16 5.13 -4.10 -1.24
C -0.54 1.44 -1.06 -1.34 0.98 1.38
C 0.58 0.50 -1.31 -0.07 0.08 0.24
C 0.42 -0.59 -2.34 -0.09 0.01 0.00
C 0.46 -0.93 -0.88 -0.04 -0.02 0.01
C 1.65 -1.63 -0.33 0.03 -0.02 0.02
F 1.56 -2.96 -0.47 -0.01 0.00 0.00
F 2.79 -1.24 -0.92 0.01 0.01 -0.01
F 1.80 -1.39 0.99 -0.01 0.00 0.01
H -1.66 -0.83 3.60 0.00 0.00 0.00
H 0.50 0.80 1.33 -0.05 0.10 -0.24
H -0.45 1.99 2.20 0.05 -0.06 0.12
H -1.87 2.42 0.21 -2.90 2.35 0.20
H -0.99 1.92 -1.92 0.07 -0.04 -0.15
H 1.58 0.92 -1.26 -0.03 0.01 0.01
H 1.27 -0.84 -2.94 0.02 0.01 -0.01
H -0.54 -0.67 -2.82 0.02 0.00 0.02
H -0.47 -1.23 -0.40 0.02 0.01 -0.01